Computed effects of one substituent (gas phase, 298.15 K, from a machine-learned potential, ±2 kJ/mol):

**Deprotonation enthalpy**

substituent: molecule, product, deprotonation enthalpy (kJ/mol)
carbamoyl: NC(=O)c1c[nH]c2cc(CO)ccc12, NC(=O)c1c[n-]c2cc(CO)ccc12, 1399.2
H: OCc1ccc2cc[nH]c2c1, OCc1ccc2cc[n-]c2c1, 1444.8
vinyl: C=Cc1c[nH]c2cc(CO)ccc12, C=Cc1c[n-]c2cc(CO)ccc12, 1421.0
phenyl: OCc1ccc2c(-c3ccccc3)c[nH]c2c1, OCc1ccc2c(-c3ccccc3)c[n-]c2c1, 1417.9
formyl: O=Cc1c[nH]c2cc(CO)ccc12, O=Cc1c[n-]c2cc(CO)ccc12, 1384.4
bromo: OCc1ccc2c(Br)c[nH]c2c1, OCc1ccc2c(Br)c[n-]c2c1, 1410.0
ethynyl: C#Cc1c[nH]c2cc(CO)ccc12, C#Cc1c[n-]c2cc(CO)ccc12, 1410.9
carboxy: O=C(O)c1c[nH]c2cc(CO)ccc12, O=C(O)c1c[n-]c2cc(CO)ccc12, 1391.6
ethyl: CCc1c[nH]c2cc(CO)ccc12, CCc1c[n-]c2cc(CO)ccc12, 1446.4
hydroxymethyl: OCc1ccc2c(CO)c[nH]c2c1, OCc1ccc2c(CO)c[n-]c2c1, 1421.5
trifluoromethyl: OCc1ccc2c(C(F)(F)F)c[nH]c2c1, OCc1ccc2c(C(F)(F)F)c[n-]c2c1, 1395.7
dimethylamino: CN(C)c1c[nH]c2cc(CO)ccc12, CN(C)c1c[n-]c2cc(CO)ccc12, 1445.9
nitro: O=[N+]([O-])c1c[nH]c2cc(CO)ccc12, O=[N+]([O-])c1c[n-]c2cc(CO)ccc12, 1358.8
benzyl: OCc1ccc2c(Cc3ccccc3)c[nH]c2c1, OCc1ccc2c(Cc3ccccc3)c[n-]c2c1, 1435.1
methylsulfonyl: CS(=O)(=O)c1c[nH]c2cc(CO)ccc12, CS(=O)(=O)c1c[n-]c2cc(CO)ccc12, 1373.9
fluoro: OCc1ccc2c(F)c[nH]c2c1, OCc1ccc2c(F)c[n-]c2c1, 1426.1
cyclopropyl: OCc1ccc2c(C3CC3)c[nH]c2c1, OCc1ccc2c(C3CC3)c[n-]c2c1, 1442.8
cyano: N#Cc1c[nH]c2cc(CO)ccc12, N#Cc1c[n-]c2cc(CO)ccc12, 1375.3
methoxy: COc1c[nH]c2cc(CO)ccc12, COc1c[n-]c2cc(CO)ccc12, 1446.8
aminomethyl: NCc1c[nH]c2cc(CO)ccc12, NCc1c[n-]c2cc(CO)ccc12, 1433.7

2-thienyl: CC(=O)CC(=O)CC(O)c1cccs1, CC(=O)CC(=O)CC([O-])c1cccs1, 1459.2
phenyl: CC(=O)CC(=O)CC(O)c1ccccc1, CC(=O)CC(=O)CC([O-])c1ccccc1, 1469.3
fluoromethyl: CC(=O)CC(=O)CC(O)CF, CC(=O)CC(=O)CC([O-])CF, 1478.5
trifluoromethyl: CC(=O)CC(=O)CC(O)C(F)(F)F, CC(=O)CC(=O)CC([O-])C(F)(F)F, 1436.9
4-fluorophenyl: CC(=O)CC(=O)CC(O)c1ccc(F)cc1, CC(=O)CC(=O)CC([O-])c1ccc(F)cc1, 1456.7
H: CC(=O)CC(=O)CCO, CC(=O)CC(=O)CC[O-], 1497.8

**Proton affinity**

substituent: molecule, product, proton affinity (kJ/mol)
vinyl: C=Cc1cc(CN)on1, C=Cc1cc(CN)o[nH+]1, 897.6
carbamoyl: NCc1cc(C(N)=O)no1, NCc1cc(C(N)=O)[nH+]o1, 866.9
tert-butyl: CC(C)(C)c1cc(CN)on1, CC(C)(C)c1cc(CN)o[nH+]1, 915.3
4-cyanophenyl: N#Cc1ccc(-c2cc(CN)on2)cc1, N#Cc1ccc(-c2cc(CN)o[nH+]2)cc1, 878.7
dimethylamino: CN(C)c1cc(CN)on1, CN(C)c1cc(CN)o[nH+]1, 944.7
methoxy: COc1cc(CN)on1, COc1cc(CN)o[nH+]1, 899.9
acetamido: CC(=O)Nc1cc(CN)on1, CC(=O)Nc1cc(CN)o[nH+]1, 926.0
H: NCc1ccno1, NCc1cc[nH+]o1, 876.7
amino: NCc1cc(N)no1, NCc1cc(N)[nH+]o1, 918.5
benzyl: NCc1cc(Cc2ccccc2)no1, NCc1cc(Cc2ccccc2)[nH+]o1, 919.0
nitro: NCc1cc([N+](=O)[O-])no1, NCc1cc([N+](=O)[O-])[nH+]o1, 818.1
isopropyl: CC(C)c1cc(CN)on1, CC(C)c1cc(CN)o[nH+]1, 908.9
methylthio: CSc1cc(CN)on1, CSc1cc(CN)o[nH+]1, 898.2
phenyl: NCc1cc(-c2ccccc2)no1, NCc1cc(-c2ccccc2)[nH+]o1, 910.9
cyano: N#Cc1cc(CN)on1, N#Cc1cc(CN)o[nH+]1, 819.8